Geometry and vibrations of CC(=O)NC(=O)C(=O)Oc1ccccc1, C10H9NO4, computed (gas phase, Å, at the energy minimum)

Frequencies (harmonic, cm-1): 21, 32, 56, 72, 78, 121, 156, 192, 229, 260, 301, 384, 402, 416, 491, 510, 523, 552, 583, 591, 623, 699, 755, 758, 794, 830, 841, 842, 863, 924, 957, 983, 1006, 1021, 1045, 1046, 1067, 1097, 1157, 1174, 1186, 1229, 1294, 1312, 1328, 1350, 1418, 1461, 1482, 1492, 1526, 1529, 1643, 1651, 1783, 1798, 1804, 3068, 3144, 3181, 3191, 3200, 3210, 3217, 3222, 3567
Zero-point energy: 112.6 kcal/mol
Entropy at 298.15 K (vibrations below 60 cm^-1 counted as 60): 493.8 J/(mol K)
Rotational constants (GHz): 2.148, 0.244, 0.229

24
C10H9NO4
C 0.563 -4.090 -0.774
C 0.223 3.893 1.433
H 1.698 -5.210 -2.137
N 0.188 -2.818 -0.308
O -0.853 -0.727 0.986
H -3.113 3.438 1.058
O 1.330 -1.342 -1.664
C 0.573 -1.586 -0.759
C 1.530 -4.163 -1.914
O 0.260 0.719 -0.358
H 1.134 -3.640 -2.783
C -2.053 3.240 0.993
H 1.732 2.509 0.734
H 2.462 -3.668 -1.653
H 0.936 4.597 1.836
H -2.311 1.361 -0.032
C -1.141 4.148 1.521
C -0.107 -0.483 0.076
C -1.613 2.074 0.379
H -0.461 -2.823 0.467
C -0.249 1.841 0.310
O 0.086 -5.054 -0.227
C 0.678 2.730 0.823
H -1.492 5.053 1.995